Bond strengths of CC(=O)OCCCCC(C)(C)C, calculated (gas phase, 298.15 K, machine-learned potential, ±0.02 eV)

bond	radicals formed	bond dissociation enthalpy (eV)
C-H	[CH2]C(C)(C)CCCCOC(C)=O + [H]	4.447
C-O	C[C]=O + CC(C)(C)CCCC[O]	4.335
C-H	CC(=O)OC[CH]CCC(C)(C)C + [H]	4.312
C-H	CC(=O)OCCC[CH]C(C)(C)C + [H]	4.311
C-H	CC(=O)OCC[CH]CC(C)(C)C + [H]	4.277
C-H	[CH2]C(=O)OCCCCC(C)(C)C + [H]	4.269
C-H	CC(=O)O[CH]CCCC(C)(C)C + [H]	4.249
C-C	[CH3] + CC(C)(C)CCCCO[C]=O	4.076
C-C	[CH2]OC(C)=O + [CH2]CCC(C)(C)C	3.887
C-C	[CH2]COC(C)=O + [CH2]CC(C)(C)C	3.887
C-O	CC([O])=O + [CH2]CCCC(C)(C)C	3.875
C-C	[CH2]CCOC(C)=O + [CH2]C(C)(C)C	3.864
C-C	C[C](C)CCCCOC(C)=O + [CH3]	3.769
C-C	[CH2]CCCOC(C)=O + C[C](C)C	3.725